**Geometry (calculated, isolated molecules, Å, at the energy minimum)**

26
C11H13NO
H 2.670 -2.085 -4.451
C -3.711 1.212 1.109
C 3.507 -0.416 -1.778
H 3.814 -1.290 -1.191
C -2.998 1.039 3.400
C 0.302 0.187 0.261
C -1.808 0.456 2.989
C -3.954 1.420 2.462
C 2.215 0.125 -1.255
H 1.809 0.984 -1.779
C -2.512 0.646 0.691
H -1.061 0.144 3.706
H -2.333 0.462 -0.360
H -4.457 1.485 0.376
O 3.433 -0.745 -3.152
C 1.551 -0.386 -0.210
H 4.288 0.341 -1.701
H 1.615 -1.756 -3.060
C -1.546 0.280 1.630
N -0.317 -0.307 1.265
H 3.065 -2.761 -2.855
C 2.649 -1.897 -3.382
H -0.075 1.063 -0.276
H -3.185 1.190 4.454
H -4.886 1.861 2.784
H 1.924 -1.250 0.326
SMILES: COC/C=C/C=N/c1ccccc1